# Calculated geometry (gas phase, Å, at the energy minimum)

38
C13H15N3O5S2
C -0.30 2.71 2.72
O 2.12 -2.87 -1.83
C 0.67 1.85 2.22
C -3.35 1.74 0.66
N 0.92 0.53 -2.04
C -1.94 1.78 1.20
C 0.20 -2.13 0.54
C -0.97 0.92 0.71
H -1.81 -2.53 -2.67
H 4.52 -1.63 -1.76
C 1.43 0.06 0.71
N -0.87 -0.51 -3.39
H 0.21 -3.08 0.02
H -0.83 -1.77 0.57
C 1.07 -1.10 -0.24
C 3.80 -0.98 -1.28
H -2.34 3.37 2.59
H 4.22 -0.45 -0.43
S 0.10 0.81 -3.42
C 0.34 0.94 1.21
C -0.56 -1.19 -2.32
C 0.47 -0.60 -1.52
N -3.37 1.25 -0.72
H 3.36 -0.29 -2.00
O 0.63 -2.24 1.87
S 2.55 -2.09 -0.71
C -1.59 2.68 2.20
H -3.80 2.72 0.78
H 1.68 1.86 2.60
H -3.93 1.04 1.26
H -1.26 0.25 -0.08
O 2.58 0.23 1.06
H -2.95 1.93 -1.34
O -1.17 -2.33 -1.98
H -4.32 1.12 -1.03
H -0.05 3.41 3.50
O 3.02 -2.76 0.47
H 1.52 -2.62 1.85

Structure: CS(=O)(=O)[C@@](CO)(C(=O)c1cccc(CN)c1)c1nsnc1O

19
C5H10N2O2
H 0.16 2.18 -2.64
C 0.33 -3.12 1.84
H 0.32 1.57 0.60
H 0.95 -2.61 2.59
C -0.51 2.87 -0.85
H -0.89 -1.05 0.83
H 0.62 -4.16 1.78
H -0.72 -3.05 2.16
N -0.17 2.99 -2.14
H -1.32 1.16 0.10
N 0.18 0.52 -1.24
O 0.51 -2.55 0.56
O -0.93 3.77 -0.15
C 0.39 -0.67 -0.84
H 0.78 -1.39 -1.55
H 0.76 -0.62 1.27
H -0.27 3.89 -2.59
C 0.16 -1.19 0.55
C -0.34 1.47 -0.27

Structure: COC/C=N\CC(N)=O

26
C10H10N2O4
H -1.28 1.77 0.32
C 1.49 -0.16 0.65
H 1.90 2.04 3.18
H 3.25 -1.85 1.50
H -2.02 -1.97 -2.41
C 2.07 0.46 1.75
N 3.84 -1.19 1.96
O 3.98 0.74 3.13
H -1.69 -0.61 -3.45
C 1.43 1.56 2.33
H -5.15 -0.90 -3.54
H 1.97 -0.98 0.14
C 3.37 0.03 2.35
O -4.22 -1.15 -3.58
C -0.26 -0.44 -1.05
H -2.17 0.34 -0.81
C -3.61 -0.56 -2.54
O -4.18 0.14 -1.74
O 0.42 -1.23 -1.69
N -1.55 -0.19 -1.40
H -0.26 2.87 2.27
C 0.22 2.02 1.82
H 4.67 -1.52 2.43
C -0.35 1.38 0.72
C 0.28 0.29 0.14
C -2.14 -0.89 -2.50

Structure: NC(=O)c1cccc(C(=O)NCC(=O)O)c1

15
C4H8ClNO
H 1.80 1.09 2.53
C -0.99 -0.33 -0.73
H -2.00 -1.52 -2.29
N 1.74 0.87 1.54
H 1.11 -0.56 -0.52
C 0.35 0.20 -0.32
H 0.59 1.09 -0.90
H -0.20 -1.83 -2.13
H 2.09 1.66 1.02
C -1.10 -1.42 -1.70
H -1.83 0.34 -0.62
Cl -0.80 1.86 1.51
H 0.07 -0.31 1.76
O -1.27 -1.67 -0.30
C 0.43 0.52 1.16

Structure: N[C@@H](Cl)C[C@H]1CO1

22
C6H14N2
H 2.81 -1.29 1.09
H 1.25 1.19 2.65
C 0.63 0.48 2.10
H -2.41 -0.30 -1.33
H 1.79 0.66 0.27
H 1.18 -0.80 -1.83
N 1.88 -1.36 0.70
C 1.19 -0.09 0.77
N -0.41 0.39 -1.17
C -0.24 -0.02 0.21
C -0.57 1.02 1.30
H -1.55 0.97 1.76
H 1.38 -2.06 1.25
H -0.38 2.02 0.92
H 0.34 -0.33 2.77
H -0.40 -1.57 -1.99
H -0.76 -0.97 0.42
C -1.81 0.61 -1.46
H 0.06 -0.26 -3.09
C 0.14 -0.62 -2.07
H -2.21 1.38 -0.79
H -1.92 0.96 -2.48

Structure: CN(C)[C@@H]1CC[C@H]1N

22
C10H9ClOS
C -0.83 -3.60 0.28
C -1.99 -0.23 -1.01
C -0.03 0.93 0.26
H -1.67 -0.14 1.20
S -0.39 -2.68 -1.20
C -1.19 -1.20 -0.70
C 0.75 1.17 -0.86
C 2.09 2.73 0.36
H -1.92 -3.67 0.34
H 1.55 3.05 2.41
C 1.81 2.07 -0.82
C 0.27 1.62 1.44
H 0.54 0.65 -1.79
O -1.14 -3.26 -2.33
C -1.18 -0.02 0.24
H -2.68 0.22 -1.70
H -0.40 -4.59 0.17
H -0.33 1.44 2.33
C 1.32 2.52 1.50
H -0.41 -3.10 1.15
H 2.42 2.25 -1.69
Cl 3.41 3.85 0.42

Structure: C[S@@](=O)C1=C[C@@H]1c1ccc(Cl)cc1